Computed effects of one substituent (gas phase, 298.15 K, from a machine-learned potential, ±0.5 kcal/mol)

Bond dissociation enthalpy

substituent: molecule; product; bond dissociation enthalpy (kcal/mol)
tert-butyl: CC(C)(C)c1cc2ccc(F)cc2o1; CC(C)(C)c1cc2[c]cc(F)cc2o1 + [H]; 113.6
ethyl: CCc1cc2ccc(F)cc2o1; CCc1cc2[c]cc(F)cc2o1 + [H]; 113.7
amino: Nc1cc2ccc(F)cc2o1; Nc1cc2[c]cc(F)cc2o1 + [H]; 113.7
benzyl: Fc1ccc2cc(Cc3ccccc3)oc2c1; Fc1c[c]c2cc(Cc3ccccc3)oc2c1 + [H]; 113.7
hydroxymethyl: OCc1cc2ccc(F)cc2o1; OCc1cc2[c]cc(F)cc2o1 + [H]; 113.8
hydroxy: Oc1cc2ccc(F)cc2o1; Oc1cc2[c]cc(F)cc2o1 + [H]; 113.9
acetamido: CC(=O)Nc1cc2ccc(F)cc2o1; CC(=O)Nc1cc2[c]cc(F)cc2o1 + [H]; 113.9
trifluoromethyl: Fc1ccc2cc(C(F)(F)F)oc2c1; Fc1c[c]c2cc(C(F)(F)F)oc2c1 + [H]; 114.2

substituent: molecule; product; bond dissociation enthalpy (kcal/mol)
benzyl: CC(=O)OC(C)CCc1ccccc1; [CH3] + CC(CCc1ccccc1)O[C]=O; 93.4
amino: CC(=O)OC(C)CN; [CH3] + CC(CN)O[C]=O; 93.6
4-methylphenyl: CC(=O)OC(C)Cc1ccc(C)cc1; [CH3] + Cc1ccc(CC(C)O[C]=O)cc1; 93.8
hydroxy: CC(=O)OC(C)CO; [CH3] + CC(CO)O[C]=O; 93.8
ethynyl: C#CCC(C)OC(C)=O; C#CCC(C)O[C]=O + [CH3]; 94.1
bromo: CC(=O)OC(C)CBr; [CH3] + CC(CBr)O[C]=O; 94.5
fluoro: CC(=O)OC(C)CF; [CH3] + CC(CF)O[C]=O; 94.7
cyano: CC(=O)OC(C)CC#N; [CH3] + CC(CC#N)O[C]=O; 95.4

Deprotonation enthalpy

substituent: molecule; product; deprotonation enthalpy (kcal/mol)
bromo: O=Cc1cccc2cc(Br)[nH]c12; O=Cc1cccc2cc(Br)[n-]c12; 335.2
hydroxymethyl: O=Cc1cccc2cc(CO)[nH]c12; O=Cc1cccc2cc(CO)[n-]c12; 338.5
mercapto: O=Cc1cccc2cc(S)[nH]c12; O=Cc1cccc2cc(S)[n-]c12; 338.7
amino: Nc1cc2cccc(C=O)c2[nH]1; Nc1cc2cccc(C=O)c2[n-]1; 342.5
aminomethyl: NCc1cc2cccc(C=O)c2[nH]1; NCc1cc2cccc(C=O)c2[n-]1; 342.7
tert-butyl: CC(C)(C)c1cc2cccc(C=O)c2[nH]1; CC(C)(C)c1cc2cccc(C=O)c2[n-]1; 343.9
isopropyl: CC(C)c1cc2cccc(C=O)c2[nH]1; CC(C)c1cc2cccc(C=O)c2[n-]1; 344.4
H: O=Cc1cccc2cc[nH]c12; O=Cc1cccc2cc[n-]c12; 345.4